Relaxed molecules: calculated positions (bohr); atoms in the order of the SMILES, hydrogens last

O[C@H](/C=C/F)c1ccco1

Angles: O1–C2–C3 109°, O1–C2–C6 111°, C3–C2–C6 111°, C2–C3–C4 122°, C3–C4–F5 121°, C2–C6–C7 135°, C2–C6–O10 115°, C7–C6–O10 110°, C6–C7–C8 106°, C7–C8–C9 106°, C8–C9–O10 111°, C6–O10–C9 107°

17
O[C@H](/C=C/F)c1ccco1
O 1.693 3.552 0.214
C 1.797 1.023 -0.695
C 0.824 0.965 -3.345
C -0.183 2.972 -4.443
F -1.039 2.856 -6.830
C 0.323 -0.718 0.960
C -1.895 -1.978 0.727
C -2.298 -3.248 3.083
C -0.297 -2.651 4.563
O 1.334 -1.114 3.303
H 2.127 3.515 1.975
H 3.767 0.380 -0.695
H 0.966 -0.797 -4.372
H -0.401 4.808 -3.593
H -3.093 -1.986 -0.913
H -3.862 -4.436 3.603
H 0.235 -3.143 6.459

C=CC[C@H](O)CC(=O)CCCl

Angles: C1–C2–C3 125°, C2–C3–C4 113°, C3–C4–O5 107°, C3–C4–C6 112°, O5–C4–C6 111°, C4–C6–C7 113°, C6–C7–O8 123°, C6–C7–C9 118°, O8–C7–C9 120°, C7–C9–C10 110°, C9–C10–Cl11 110°

24
C=CC[C@H](O)CC(=O)CCCl
C -5.443 -1.306 -3.624
C -4.285 -2.627 -1.820
C -4.186 -1.877 0.903
C -1.501 -1.531 1.865
O -1.665 -1.138 4.508
C -0.185 0.675 0.582
C 2.485 1.064 1.469
O 3.427 -0.181 3.152
C 4.033 3.101 0.170
C 6.405 1.978 -0.972
Cl 5.607 -0.172 -3.457
H -5.467 -1.945 -5.563
H -6.419 0.440 -3.196
H -3.331 -4.371 -2.323
H -5.061 -3.336 2.071
H -5.241 -0.130 1.206
H -0.416 -3.252 1.477
H 0.049 -1.108 5.119
H -1.233 2.427 0.930
H -0.133 0.426 -1.470
H 2.928 4.071 -1.270
H 4.589 4.470 1.611
H 7.605 3.419 -1.801
H 7.448 0.905 0.430

C=C(C)[C@H](Cl)CC(C)(C)C

Angles: C1–C2–C3 123°, C1–C2–C4 119°, C3–C2–C4 118°, C2–C4–Cl5 108°, C2–C4–C6 117°, Cl5–C4–C6 107°, C4–C6–C7 117°, C6–C7–C8 107°, C6–C7–C9 111°, C6–C7–C10 112°, C8–C7–C9 109°, C8–C7–C10 108°, C9–C7–C10 110°

27
C=C(C)[C@H](Cl)CC(C)(C)C
C -3.266 -3.553 2.287
C -2.139 -1.353 2.787
C -3.584 0.965 3.535
C 0.688 -1.172 2.647
Cl 1.874 -0.693 5.833
C 1.789 0.929 1.007
C 1.431 0.687 -1.874
C 3.214 2.602 -3.096
C 2.138 -1.961 -2.785
C -1.265 1.304 -2.700
H -5.299 -3.745 2.372
H -2.182 -5.213 1.790
H -5.587 0.543 3.711
H -2.897 1.688 5.338
H -3.360 2.467 2.143
H 1.463 -2.990 2.096
H 3.816 0.964 1.392
H 1.043 2.745 1.643
H 2.814 4.510 -2.424
H 2.994 2.589 -5.146
H 5.181 2.169 -2.657
H 4.019 -2.494 -2.131
H 0.794 -3.377 -2.124
H 2.141 -2.021 -4.846
H -2.637 0.002 -1.891
H -1.412 1.182 -4.754
H -1.777 3.224 -2.150

CCC(=O)/N=C/c1ccc(C)cc1

Angles: C1–C2–C3 113°, C2–C3–O4 124°, C2–C3–N5 113°, O4–C3–N5 123°, C3–N5–C6 115°, N5–C6–C7 123°, C6–C7–C8 122°, C6–C7–C13 119°, C8–C7–C13 119°, C7–C8–C9 120°, C8–C9–C10 121°, C9–C10–C11 120°, C9–C10–C12 119°, C11–C10–C12 121°, C10–C12–C13 121°, C7–C13–C12 120°

26
CCC(=O)/N=C/c1ccc(C)cc1
C -7.372 -6.437 2.034
C -4.931 -5.490 0.871
C -4.798 -2.653 0.715
O -6.532 -1.260 1.238
N -2.447 -1.764 -0.222
C -1.599 0.234 0.837
C 0.749 1.459 0.054
C 2.211 0.510 -1.932
C 4.412 1.735 -2.635
C 5.220 3.920 -1.381
C 7.643 5.194 -2.128
C 3.751 4.853 0.593
C 1.538 3.635 1.307
H -7.393 -8.492 2.090
H -8.994 -5.791 0.949
H -7.592 -5.729 3.951
H -4.667 -6.200 -1.048
H -3.274 -6.130 1.925
H -2.628 1.113 2.398
H 1.587 -1.178 -2.897
H 5.531 0.999 -4.179
H 7.899 5.159 -4.170
H 9.258 4.232 -1.284
H 7.677 7.151 -1.502
H 4.343 6.547 1.576
H 0.406 4.382 2.840

O=P(O)(O)c1ccc(CO)cc1

Angles: O1–P2–O3 113°, O1–P2–O4 118°, O1–P2–C5 115°, O3–P2–O4 101°, O3–P2–C5 107°, O4–P2–C5 101°, P2–C5–C6 122°, P2–C5–C12 118°, C6–C5–C12 120°, C5–C6–C7 120°, C6–C7–C8 120°, C7–C8–C9 120°, C7–C8–C11 119°, C9–C8–C11 120°, C8–C9–O10 113°, C8–C11–C12 121°, C5–C12–C11 120°

21
O=P(O)(O)c1ccc(CO)cc1
O 1.261 5.388 4.474
P 2.454 2.989 3.814
O 2.867 1.175 6.191
O 5.220 3.070 2.677
C 0.828 1.197 1.482
C 1.742 -1.129 0.627
C 0.412 -2.476 -1.182
C -1.846 -1.525 -2.163
C -3.305 -3.014 -4.104
O -1.736 -4.273 -5.868
C -2.744 0.793 -1.310
C -1.423 2.154 0.511
H 1.653 1.547 7.489
H 6.370 4.035 3.704
H 3.489 -1.879 1.379
H 1.116 -4.271 -1.860
H -4.381 -4.505 -3.176
H -4.654 -1.772 -5.053
H -0.743 -3.022 -6.726
H -4.481 1.551 -2.080
H -2.103 3.962 1.174

C#CCC1=C[C@H]2C=CC[C@@H]1C2

Angles: C1–C2–C3 179°, C2–C3–C4 114°, C3–C4–C5 129°, C3–C4–C10 122°, C5–C4–C10 110°, C4–C5–C6 109°, C5–C6–C7 108°, C5–C6–C11 101°, C7–C6–C11 107°, C6–C7–C8 120°, C7–C8–C9 123°, C8–C9–C10 112°, C4–C10–C9 110°, C4–C10–C11 101°, C9–C10–C11 108°, C6–C11–C10 100°

23
C#CCC1=C[C@H]2C=CC[C@@H]1C2
C 4.307 -4.485 4.638
C 2.400 -4.101 3.452
C 0.094 -3.604 2.019
C -0.206 -0.899 1.236
C 1.381 1.031 1.601
C 0.384 3.346 0.218
C 1.269 3.198 -2.503
C 0.268 1.467 -4.047
C -1.756 -0.353 -3.203
C -2.410 -0.042 -0.384
C -2.464 2.788 0.237
H 5.985 -4.836 5.679
H 0.073 -4.808 0.340
H -1.541 -4.177 3.145
H 3.195 0.923 2.532
H 0.894 5.137 1.090
H 2.745 4.453 -3.160
H 0.914 1.321 -5.983
H -3.456 -0.051 -4.339
H -1.146 -2.289 -3.596
H -4.169 -1.023 0.058
H -3.506 3.909 -1.143
H -3.250 3.095 2.116

C[Si](C)(C)C[C@H]([SiH3])CO

Angles: C1–Si2–C3 110°, C1–Si2–C4 108°, C1–Si2–C5 107°, C3–Si2–C4 110°, C3–Si2–C5 110°, C4–Si2–C5 112°, Si2–C5–C6 119°, C5–C6–Si7 114°, C5–C6–C8 111°, Si7–C6–C8 109°, C6–C8–O9 107°

27
C[Si](C)(C)C[C@H]([SiH3])CO
C 5.694 -0.534 -1.000
Si 2.284 -1.389 -0.636
C 1.926 -3.869 1.854
C 1.113 -2.629 -3.733
C 0.561 1.558 0.364
C -2.081 1.298 1.555
Si -4.547 -0.014 -0.664
C -3.005 3.817 2.583
O -3.539 5.399 0.470
H 6.497 0.140 0.776
H 5.933 0.955 -2.406
H 6.800 -2.160 -1.618
H 3.027 -5.549 1.389
H 2.573 -3.183 3.688
H -0.044 -4.450 2.054
H 1.188 -1.171 -5.187
H 2.298 -4.199 -4.356
H -0.825 -3.317 -3.625
H 0.457 2.842 -1.252
H 1.800 2.495 1.738
H -1.978 -0.006 3.159
H -7.093 0.624 0.290
H -4.341 -2.804 -0.747
H -4.237 0.949 -3.262
H -1.549 4.678 3.775
H -4.710 3.545 3.720
H -4.206 6.970 1.070

C=C[C@H](S/C=C\CO)[C@@H]1CO1

Angles: C1–C2–C3 125°, C2–C3–S4 107°, C2–C3–C9 114°, S4–C3–C9 112°, C3–S4–C5 100°, S4–C5–C6 124°, C5–C6–C7 125°, C6–C7–O8 112°, C3–C9–C10 121°, C3–C9–O11 116°, C10–C9–O11 59°, C9–C10–O11 59°, C9–O11–C10 61°

23
C=C[C@H](S/C=C\CO)[C@@H]1CO1
C -5.641 -3.087 1.744
C -3.466 -3.014 0.474
C -2.023 -0.658 -0.161
S 1.105 -1.009 1.261
C 2.787 1.306 -0.421
C 5.306 1.335 -0.614
C 7.049 -0.627 0.428
O 8.931 -1.331 -1.354
C -3.297 1.726 0.700
C -5.114 3.016 -0.932
O -2.602 3.971 -0.633
H -6.559 -4.868 2.123
H -6.559 -1.396 2.426
H -2.606 -4.758 -0.163
H -1.742 -0.554 -2.204
H 1.646 2.809 -1.211
H 6.189 2.895 -1.599
H 8.083 0.109 2.049
H 5.975 -2.275 1.066
H 8.082 -1.962 -2.827
H -3.440 1.974 2.729
H -5.520 2.230 -2.778
H -6.579 4.172 -0.099